Isomers, computed (isolated molecules, 298.15 K):

**C13H15N5O2S (±0.9 kcal/mol)**

{"isomer": "C#CN(C)c1nc(OCCCN2CCc3nocc32)ns1", "enthalpy_above_the_lowest_of_these_kcal_per_mol": 67.9}
{"isomer": "CN(C)C1(C(=O)c2cc(/N=C/c3nncs3)on2)CCC1", "enthalpy_above_the_lowest_of_these_kcal_per_mol": 59.5}
{"isomer": "O=[N+]([O-])c1cnn(CSc2cc3c(cn2)CCCCC3)n1", "enthalpy_above_the_lowest_of_these_kcal_per_mol": 50.0}
{"isomer": "CNc1cccc(N(/C=N/O)[C@@H]2SCNc3oncc32)c1", "enthalpy_above_the_lowest_of_these_kcal_per_mol": 43.5}
{"isomer": "NS(=O)(=O)CN(C/N=N/c1ccccc1)c1ccncc1", "enthalpy_above_the_lowest_of_these_kcal_per_mol": 6.7}
{"isomer": "O=C(c1cccnn1)[C@@H]1CCCC[C@@H](Sc2nnon2)C1", "enthalpy_above_the_lowest_of_these_kcal_per_mol": 53.4}
{"isomer": "NC[C@@H]1CCN[C@@H]1C#C[C@H]1Sc2ncncc2N1C(=O)O", "enthalpy_above_the_lowest_of_these_kcal_per_mol": 0.0}
{"isomer": "COC(=O)c1cc(N(C)C)cc(CSc2ccnnn2)n1", "enthalpy_above_the_lowest_of_these_kcal_per_mol": 13.1}
{"isomer": "CN(c1ccccc1)[C@@H]1C[C@@H](C(=O)Oc2nnn[nH]2)CS1", "enthalpy_above_the_lowest_of_these_kcal_per_mol": 1.4}

**C7H11NO3S (±0.2 kcal/mol)**

{"isomer": "CS[C@@H](O)/C=C\\C(=O)NC(C)=O", "enthalpy_above_the_lowest_of_these_kcal_per_mol": 0.9}
{"isomer": "CS[C@@H](O)/C=C/C(=O)NC(C)=O", "enthalpy_above_the_lowest_of_these_kcal_per_mol": 0.0}

**C8H15ClO (±0.2 kcal/mol)**

{"isomer": "CC(C)(C)CO/C=C\\CCl", "enthalpy_above_the_lowest_of_these_kcal_per_mol": 1.3}
{"isomer": "CC(C)(C)CO/C=C/CCl", "enthalpy_above_the_lowest_of_these_kcal_per_mol": 0.0}

**C9H11NS (±0.2 kcal/mol)**

{"isomer": "CS/C=C/C=C/C=C/CC#N", "enthalpy_above_the_lowest_of_these_kcal_per_mol": 0.7}
{"isomer": "CS/C=C/C=C/C=C\\CC#N", "enthalpy_above_the_lowest_of_these_kcal_per_mol": 2.6}
{"isomer": "CS/C=C/C=C\\C=C\\CC#N", "enthalpy_above_the_lowest_of_these_kcal_per_mol": 0.0}
{"isomer": "CS/C=C/C=C\\C=C/CC#N", "enthalpy_above_the_lowest_of_these_kcal_per_mol": 4.2}

**C13H17FN4O4S2 (±0.3 kcal/mol)**

{"isomer": "C#Cc1sc(F)c(C)c1N(C(=O)O)[C@@H]1N[C@H](O)S[C@@H]1N(N)CCO", "enthalpy_above_the_lowest_of_these_kcal_per_mol": 7.6}
{"isomer": "C#Cc1sc(F)c(C)c1N(C(=O)O)[C@@H]1N[C@@H](O)S[C@H]1N(N)CCO", "enthalpy_above_the_lowest_of_these_kcal_per_mol": 0.0}
{"isomer": "C#Cc1sc(F)c(C)c1N(C(=O)O)[C@@H]1N[C@H](O)S[C@H]1N(N)CCO", "enthalpy_above_the_lowest_of_these_kcal_per_mol": 2.9}
{"isomer": "C#Cc1sc(F)c(C)c1N(C(=O)O)[C@@H]1N[C@@H](O)S[C@@H]1N(N)CCO", "enthalpy_above_the_lowest_of_these_kcal_per_mol": 1.3}

**C12H20N2O3S (±0.3 kcal/mol)**

{"isomer": "C=C[C@@H]1C[C@@H]2[C@H]1NN(CO)[C@@H]2S(=O)(=O)C1CCC1", "enthalpy_above_the_lowest_of_these_kcal_per_mol": 0.5}
{"isomer": "C=C[C@@H]1C[C@@H]2[C@@H]1NN(CO)[C@@H]2S(=O)(=O)C1CCC1", "enthalpy_above_the_lowest_of_these_kcal_per_mol": 24.5}
{"isomer": "C=C[C@@H]1C[C@H]2[C@@H]1NN(CO)[C@@H]2S(=O)(=O)C1CCC1", "enthalpy_above_the_lowest_of_these_kcal_per_mol": 0.0}
{"isomer": "C=C[C@@H]1C[C@@H]2[C@H]1NN(CO)[C@H]2S(=O)(=O)C1CCC1", "enthalpy_above_the_lowest_of_these_kcal_per_mol": 0.7}